## Heats of reaction (computed, gas phase, 298.15 K, ±4 kJ/mol)

reaction: heat of reaction (kJ/mol)
- COC1c2cc(NO)ccc2SCC1Cl + hydrogen chloride, Cl -> COC1CCSc2ccc(NO)cc21 + chlorine, ClCl: 123
- COC1CCSc2ccc(NO)c([N+](=O)[O-])c21 + water, O -> COC1CCSc2ccc(NO)cc21 + nitric acid, O[N+](=O)[O-]: 112
- COC1CN(C(F)F)C2(Cl)CNCCC12O + hydrogen chloride, Cl -> COC1CN(C(F)F)C2CNCCC12O + chlorine, ClCl: 135
- COC1CN(C(F)(F)Cl)C2CNCCC12O + hydrogen chloride, Cl -> COC1CN(C(F)F)C2CNCCC12O + chlorine, ClCl: 119